Effects of one substituent (calculated, gas phase, 298.15 K, ±2 kJ/mol):

Addition of methanol to the carbonyl group with CO:

substituent	molecule	product	reaction enthalpy (kJ/mol)
nitro	O=C(C[N+](=O)[O-])C[N+](=O)[O-]	COC(O)(C[N+](=O)[O-])C[N+](=O)[O-]	-74
methylsulfonyl	CS(=O)(=O)CC(=O)C[N+](=O)[O-]	COC(O)(C[N+](=O)[O-])CS(C)(=O)=O	-69
cyano	N#CCC(=O)C[N+](=O)[O-]	COC(O)(CC#N)C[N+](=O)[O-]	-68
carbamoyl	NC(=O)CC(=O)C[N+](=O)[O-]	COC(O)(CC(N)=O)C[N+](=O)[O-]	-68
chloro	O=C(CCl)C[N+](=O)[O-]	COC(O)(CCl)C[N+](=O)[O-]	-66
amino	NCC(=O)C[N+](=O)[O-]	COC(O)(CN)C[N+](=O)[O-]	-66
methoxycarbonyl	COC(=O)CC(=O)C[N+](=O)[O-]	COC(=O)CC(O)(C[N+](=O)[O-])OC	-66
carboxy	O=C(O)CC(=O)C[N+](=O)[O-]	COC(O)(CC(=O)O)C[N+](=O)[O-]	-65
bromo	O=C(CBr)C[N+](=O)[O-]	COC(O)(CBr)C[N+](=O)[O-]	-65
fluoro	O=C(CF)C[N+](=O)[O-]	COC(O)(CF)C[N+](=O)[O-]	-65
aminomethyl	NCCC(=O)C[N+](=O)[O-]	COC(O)(CCN)C[N+](=O)[O-]	-64
ethynyl	C#CCC(=O)C[N+](=O)[O-]	C#CCC(O)(C[N+](=O)[O-])OC	-63
mercapto	O=C(CS)C[N+](=O)[O-]	COC(O)(CS)C[N+](=O)[O-]	-62
trifluoromethyl	O=C(C[N+](=O)[O-])CC(F)(F)F	COC(O)(C[N+](=O)[O-])CC(F)(F)F	-61
acetoxy	CC(=O)OCC(=O)C[N+](=O)[O-]	COC(O)(COC(C)=O)C[N+](=O)[O-]	-58
phenyl	O=C(Cc1ccccc1)C[N+](=O)[O-]	COC(O)(Cc1ccccc1)C[N+](=O)[O-]	-58
methylthio	CSCC(=O)C[N+](=O)[O-]	COC(O)(CSC)C[N+](=O)[O-]	-58
cyclopropyl	O=C(CC1CC1)C[N+](=O)[O-]	COC(O)(CC1CC1)C[N+](=O)[O-]	-58
methoxy	COCC(=O)C[N+](=O)[O-]	COCC(O)(C[N+](=O)[O-])OC	-58
dimethylamino	CN(C)CC(=O)C[N+](=O)[O-]	COC(O)(CN(C)C)C[N+](=O)[O-]	-57
vinyl	C=CCC(=O)C[N+](=O)[O-]	C=CCC(O)(C[N+](=O)[O-])OC	-55
H	CC(=O)C[N+](=O)[O-]	COC(C)(O)C[N+](=O)[O-]	-55
hydroxy	O=C(CO)C[N+](=O)[O-]	COC(O)(CO)C[N+](=O)[O-]	-53
methyl	CCC(=O)C[N+](=O)[O-]	CCC(O)(C[N+](=O)[O-])OC	-52
benzyl	O=C(CCc1ccccc1)C[N+](=O)[O-]	COC(O)(CCc1ccccc1)C[N+](=O)[O-]	-51
ethyl	CCCC(=O)C[N+](=O)[O-]	CCCC(O)(C[N+](=O)[O-])OC	-51
hydroxymethyl	O=C(CCO)C[N+](=O)[O-]	COC(O)(CCO)C[N+](=O)[O-]	-51
acetamido	CC(=O)NCC(=O)C[N+](=O)[O-]	COC(O)(CNC(C)=O)C[N+](=O)[O-]	-48
isopropyl	CC(C)CC(=O)C[N+](=O)[O-]	COC(O)(CC(C)C)C[N+](=O)[O-]	-46
tert-butyl	CC(C)(C)CC(=O)C[N+](=O)[O-]	COC(O)(C[N+](=O)[O-])CC(C)(C)C	-39

Bond dissociation enthalpy:

substituent	molecule	product	bond dissociation enthalpy (kJ/mol)
hydroxymethyl	CC(=O)NCNS(=O)(=O)c1cccc(CO)c1	CC(=O)NC[N]S(=O)(=O)c1cccc(CO)c1 + [H]	434
carbamoyl	CC(=O)NCNS(=O)(=O)c1cccc(C(N)=O)c1	CC(=O)NC[N]S(=O)(=O)c1cccc(C(N)=O)c1 + [H]	438
H	CC(=O)NCNS(=O)(=O)c1ccccc1	CC(=O)NC[N]S(=O)(=O)c1ccccc1 + [H]	439
methyl	CC(=O)NCNS(=O)(=O)c1cccc(C)c1	CC(=O)NC[N]S(=O)(=O)c1cccc(C)c1 + [H]	441
acetyl	CC(=O)NCNS(=O)(=O)c1cccc(C(C)=O)c1	CC(=O)NC[N]S(=O)(=O)c1cccc(C(C)=O)c1 + [H]	442
hydroxy	CC(=O)NCNS(=O)(=O)c1cccc(O)c1	CC(=O)NC[N]S(=O)(=O)c1cccc(O)c1 + [H]	444
cyano	CC(=O)NCNS(=O)(=O)c1cccc(C#N)c1	CC(=O)NC[N]S(=O)(=O)c1cccc(C#N)c1 + [H]	446
fluoro	CC(=O)NCNS(=O)(=O)c1cccc(F)c1	CC(=O)NC[N]S(=O)(=O)c1cccc(F)c1 + [H]	446
ethyl	CCc1cccc(S(=O)(=O)NCNC(C)=O)c1	CCc1cccc(S(=O)(=O)[N]CNC(C)=O)c1 + [H]	446
mercapto	CC(=O)NCNS(=O)(=O)c1cccc(S)c1	CC(=O)NC[N]S(=O)(=O)c1cccc(S)c1 + [H]	447
vinyl	C=Cc1cccc(S(=O)(=O)NCNC(C)=O)c1	C=Cc1cccc(S(=O)(=O)[N]CNC(C)=O)c1 + [H]	447
bromo	CC(=O)NCNS(=O)(=O)c1cccc(Br)c1	CC(=O)NC[N]S(=O)(=O)c1cccc(Br)c1 + [H]	447
isopropyl	CC(=O)NCNS(=O)(=O)c1cccc(C(C)C)c1	CC(=O)NC[N]S(=O)(=O)c1cccc(C(C)C)c1 + [H]	448
carboxy	CC(=O)NCNS(=O)(=O)c1cccc(C(=O)O)c1	CC(=O)NC[N]S(=O)(=O)c1cccc(C(=O)O)c1 + [H]	448
methoxy	COc1cccc(S(=O)(=O)NCNC(C)=O)c1	COc1cccc(S(=O)(=O)[N]CNC(C)=O)c1 + [H]	448
aminomethyl	CC(=O)NCNS(=O)(=O)c1cccc(CN)c1	CC(=O)NC[N]S(=O)(=O)c1cccc(CN)c1 + [H]	449
nitro	CC(=O)NCNS(=O)(=O)c1cccc([N+](=O)[O-])c1	CC(=O)NC[N]S(=O)(=O)c1cccc([N+](=O)[O-])c1 + [H]	450
amino	CC(=O)NCNS(=O)(=O)c1cccc(N)c1	CC(=O)NC[N]S(=O)(=O)c1cccc(N)c1 + [H]	450
dimethylamino	CC(=O)NCNS(=O)(=O)c1cccc(N(C)C)c1	CC(=O)NC[N]S(=O)(=O)c1cccc(N(C)C)c1 + [H]	450
cyclopropyl	CC(=O)NCNS(=O)(=O)c1cccc(C2CC2)c1	CC(=O)NC[N]S(=O)(=O)c1cccc(C2CC2)c1 + [H]	451
ethynyl	C#Cc1cccc(S(=O)(=O)NCNC(C)=O)c1	C#Cc1cccc(S(=O)(=O)[N]CNC(C)=O)c1 + [H]	451
formyl	CC(=O)NCNS(=O)(=O)c1cccc(C=O)c1	CC(=O)NC[N]S(=O)(=O)c1cccc(C=O)c1 + [H]	452
chloro	CC(=O)NCNS(=O)(=O)c1cccc(Cl)c1	CC(=O)NC[N]S(=O)(=O)c1cccc(Cl)c1 + [H]	452
methylthio	CSc1cccc(S(=O)(=O)NCNC(C)=O)c1	CSc1cccc(S(=O)(=O)[N]CNC(C)=O)c1 + [H]	453

substituent	molecule	product	bond dissociation enthalpy (kJ/mol)
acetyl	CC(=O)COC(=O)CP(C)(C)=O	[CH2]C(C)=O + CP(C)(=O)CC([O])=O	355
chloro	CP(C)(=O)CC(=O)OCCl	CP(C)(=O)CC([O])=O + [CH2]Cl	365
H	COC(=O)CP(C)(C)=O	[CH3] + CP(C)(=O)CC([O])=O	369
nitro	CP(C)(=O)CC(=O)OC[N+](=O)[O-]	CP(C)(=O)CC([O])=O + [CH2][N+](=O)[O-]	372
acetamido	CC(=O)NCOC(=O)CP(C)(C)=O	[CH2]NC(C)=O + CP(C)(=O)CC([O])=O	377
carbamoyl	CP(C)(=O)CC(=O)OCC(N)=O	CP(C)(=O)CC([O])=O + [CH2]C(N)=O	379
benzyl	CP(C)(=O)CC(=O)OCCc1ccccc1	CP(C)(=O)CC([O])=O + [CH2]Cc1ccccc1	387